Conformers, computed (gas phase, atoms numbered as in the SMILES, hydrogens last, ±0.1 kcal/mol)

**COC(=O)c1ccccc1C(=O)OC**

conformer: shape | relative energy (kcal/mol)
1: C1-O2-C3-O4 -5°; O2-C3-C5-C6 136°; C9-C10-C11-O12 -41°; C10-C11-O13-C14 179° | 0.00
2: C1-O2-C3-O4 -9°; O2-C3-C5-C6 124°; C9-C10-C11-O12 150°; C10-C11-O13-C14 178° | 0.07
3: C1-O2-C3-O4 1°; O2-C3-C5-C6 -44°; C9-C10-C11-O12 133°; C10-C11-O13-C14 178° | 0.77
4: C1-O2-C3-O4 0°; O2-C3-C5-C6 -35°; C9-C10-C11-O12 123°; C10-C11-O13-C14 179° | 0.79

**COC(=O)c1ccccc1C(F)(F)F**

1: C1-O2-C3-O4 5°; O2-C3-C5-C6 -135°; C9-C10-C11-F12 -21° | 0.00
2: C1-O2-C3-O4 0°; O2-C3-C5-C6 -39°; C9-C10-C11-F12 135° | 0.63

**COC(=O)c1ccccc1OC(C)=O**

1: C1-O2-C3-O4 1°; O2-C3-C5-C6 -7°; C9-C10-O11-C12 115°; C10-O11-C12-C13 170° | 0.00
2: C1-O2-C3-O4 -1°; O2-C3-C5-C6 14°; C9-C10-O11-C12 -118°; C10-O11-C12-C13 -170° | 0.02
3: C1-O2-C3-O4 -3°; O2-C3-C5-C6 160°; C9-C10-O11-C12 117°; C10-O11-C12-C13 175° | 0.85
4: C1-O2-C3-O4 -3°; O2-C3-C5-C6 160°; C9-C10-O11-C12 118°; C10-O11-C12-C13 177° | 1.34

**COC(=O)c1ccccc1S**

1: C1-O2-C3-O4 0°; O2-C3-C5-C6 -1°; C9-C10-S11-H19 -179° | 0.00
2: C1-O2-C3-O4 -1°; O2-C3-C5-C6 -3°; C9-C10-S11-H19 -178° | 1.34
3: C1-O2-C3-O4 0°; O2-C3-C5-C6 178°; C9-C10-S11-H19 2° | 1.54
4: C1-O2-C3-O4 -1°; O2-C3-C5-C6 151°; C9-C10-S11-H19 -164° | 2.91

**COc1ccccc1-c1ccccc1**

1: C1-O2-C3-C4 -4°; C7-C8-C9-C10 46° | 0.00
2: C1-O2-C3-C4 105°; C7-C8-C9-C10 -46° | 1.39

**COc1ccccc1C(C)C**

1: C1-O2-C3-C4 -1°; C7-C8-C9-C10 -101° | 0.00
2: C1-O2-C3-C4 0°; C7-C8-C9-C10 116° | 0.72